Conformers (computed, isolated molecules, atoms numbered as in the SMILES, hydrogens last, machine-learned potential, ±0.1 kcal/mol)

CCc1oc(Cl)cc1C=O:

conformer  shape                                relative energy (kcal/mol)
1          C1-C2-C3-O4 85°; C7-C8-C9-O10 -176°  0.00
2          C1-C2-C3-O4 0°; C7-C8-C9-O10 -180°   1.04

CC(=O)OC/C=C/C(=O)CN:

conformer  shape                                                                                      relative energy (kcal/mol)
1          C1-C2-O4-C5 178°; C2-O4-C5-C6 178°; O4-C5-C6-C7 -1°; C6-C7-C8-O9 1°; C7-C8-C10-N11 -179°   0.00
2          C1-C2-O4-C5 179°; C2-O4-C5-C6 178°; O4-C5-C6-C7 -1°; C6-C7-C8-O9 180°; C7-C8-C10-N11 178°  0.52

CN(Cc1ccccc1)C(=O)CN:

conformer  shape                                                                                             relative energy (kcal/mol)
1          C1-N2-C3-C4 69°; N2-C3-C4-C5 72°; C1-N2-C10-O11 -169°; N2-C10-C12-N13 178°; C10-C12-N13-H26 -55°  0.00
2          C1-N2-C3-C4 68°; N2-C3-C4-C5 67°; C1-N2-C10-O11 -169°; N2-C10-C12-N13 176°; C10-C12-N13-H26 -60°  0.00
3          C1-N2-C3-C4 77°; N2-C3-C4-C5 18°; C1-N2-C10-O11 4°; N2-C10-C12-N13 179°; C10-C12-N13-H26 -58°     0.42
4          C1-N2-C3-C4 81°; N2-C3-C4-C5 -170°; C1-N2-C10-O11 4°; N2-C10-C12-N13 177°; C10-C12-N13-H26 -61°   0.43

Clc1cc(C#Cc2cccc3cccnc23)[nH]n1:

conformer  shape                    relative energy (kcal/mol)
1          differs in other angles  0.00
2          differs in other angles  1.28

C/C(=C/c1ccc(F)cc1)CF:

conformer  shape                                 relative energy (kcal/mol)
1          C2-C3-C4-C5 -141°; C1-C2-C11-F12 81°  0.00
2          C2-C3-C4-C5 147°; C1-C2-C11-F12 147°  3.46

O=S(=O)(NC1CCCC1)[C@@H]1CCCCN1:

conformer  shape                                                                         relative energy (kcal/mol)
1          O1-S2-N4-C5 13°; S2-N4-C5-C6 73°; O1-S2-C10-C11 175°; S2 on C10 axial         0.00
2          O1-S2-N4-C5 149°; S2-N4-C5-C6 -80°; O1-S2-C10-C11 41°; S2 on C10 axial        0.71
3          O1-S2-N4-C5 149°; S2-N4-C5-C6 -80°; O1-S2-C10-C11 -56°; S2 on C10 equatorial  0.96
4          O1-S2-N4-C5 10°; S2-N4-C5-C6 167°; O1-S2-C10-C11 -60°; S2 on C10 axial        1.07
5          O1-S2-N4-C5 142°; S2-N4-C5-C6 -179°; O1-S2-C10-C11 60°; S2 on C10 equatorial  2.71